Computed reaction thermochemistry (isolated molecules, 298.15 K, machine-learned potential, ±3 kJ/mol)

| reaction | ΔH (kJ/mol) | Gibbs energy of reaction (kJ/mol) | log10 K |
| --- | --- | --- | --- |
| CC(=O)Cc1cc(B(O)O)no1 + ClCl → O=C(CCl)Cc1cc(B(O)O)no1 + Cl | -103.0 | -99.2 | 17.4 |
| CC(=O)Cc1cc(B(O)O)no1 + O[N+](=O)[O-] → CC(=O)Cc1onc(B(O)O)c1[N+](=O)[O-] + O | -110.8 | -100.8 | 17.7 |
| CC(=O)Cc1cc(B(O)O)no1 + C → CC(C)=O + Cc1cc(B(O)O)no1 | 1.6 | -9.7 | 1.7 |
| CC(=O)Cc1cc(B(O)O)no1 + CN → CN=C(C)Cc1cc(B(O)O)no1 + O | -4.2 | 0.0 | 0.0 |
| CC(=O)Cc1cc(B(O)O)no1 + ClCl → CC(=O)Cc1onc(B(O)O)c1Cl + Cl | -103.6 | -100.7 | 17.6 |
| CC(=O)Cc1cc(B(O)O)no1 + CO → COC(C)(O)Cc1cc(B(O)O)no1 | -42.1 | 15.6 | -2.7 |
| CC(=O)Cc1cc(B(O)O)no1 + [H][H] → CC(O)Cc1cc(B(O)O)no1 | -67.3 | -29.0 | 5.1 |
| CC(=O)Cc1cc(B(O)O)no1 + C#N → CC(O)(C#N)Cc1cc(B(O)O)no1 | -49.4 | 1.3 | -0.2 |